**Calculated proton affinities (gas phase, 298.15 K, ±2 kJ/mol)**

CC(=O)CNC(=O)C(N)O:

ion formed,atom,proton affinity (kJ/mol)
CC(=O)CNC(=O)C([NH3+])O,N,913.0
CC(=O)CNC(=[OH+])C(N)O,O,900.2

Clc1cnccc1-c1ccccc1:

ion formed,atom,proton affinity (kJ/mol)
Clc1c[nH+]ccc1-c1ccccc1,N,932.1